## Electron affinities of radicals (calculated, isolated molecules, 298.15 K, machine-learned potential, ±0.02 eV)

radical	anion	electron affinity (eV)
O=[N+]([O-])C1=CC(Br)=N[N]1	O=[N+]([O-])c1cc(Br)n[n-]1	4.296
O=[N+]([O-])C1=N[N]C(C2CC2)=C1	O=[N+]([O-])c1cc(C2CC2)[n-]n1	3.750
O=[N+]([O-])C1=CC(C2CC2)=N[N]1	O=[N+]([O-])c1cc(C2CC2)n[n-]1	3.724
[O]Cc1cc([N+](=O)[O-])[nH]n1	O=[N+]([O-])c1cc(C[O-])n[nH]1	2.493
O=[N+]([O-])C1=CC(CO)=N[N]1	O=[N+]([O-])c1cc(CO)n[n-]1	4.217
O=[N+]([O-])C1=N[N]C(Cc2ccccc2)=C1	O=[N+]([O-])c1cc(Cc2ccccc2)[n-]n1	3.996
O=[N+]([O-])C1=CC(Cc2ccccc2)=N[N]1	O=[N+]([O-])c1cc(Cc2ccccc2)n[n-]1	3.996